# Bonds broken and formed (computed, isolated molecules, 298.15 K, bond dissociation enthalpies in kcal/mol, machine-learned potential, ±0.6 kcal/mol)

CS(=O)(=O)c1cc(Cl)ccc1C=O + chloromethane, CCl -> methane, C + CS(=O)(=O)c1cc(Cl)cc(Cl)c1C=O; broken H-C in CS(=O)(=O)c1cc(Cl)ccc1C=O 114.8, C-Cl in chloromethane, CCl 83.6; formed H-C in methane, C 104.7, C-Cl in CS(=O)(=O)c1cc(Cl)cc(Cl)c1C=O 94.8; ΔH 198.4 - 199.5 = -1.1 kcal/mol